One bond to hydrogen stretched or pressed: calculated positions (Å) and forces (eV/Å, ±0.009); atoms in the order of the SMILES, hydrogens last

| molecule | bond | relaxed length (Å) | length (Å) | force on H, away from its neighbour (eV/Å) | energy above the relaxed shape (eV) |
| --- | --- | --- | --- | --- | --- |
| COc1ccc(C2=C[C@H](F)C2)cc1 | C11–H22 | 1.088 | 1.415 | -4.454 | 0.986 |
| N#Cc1ccc(/C(CC2CC2)=N/O)cc1 | C15–H27 | 1.080 | 1.188 | -2.814 | 0.169 |

COc1ccc(C2=C[C@H](F)C2)cc1:

24
positions, forces
C 1.118 -3.887 1.814 -0.011 0.007 -0.021
O 1.701 -2.601 1.899 -0.010 0.025 -0.005
C 1.094 -1.601 1.211 0.002 -0.022 0.008
C -0.045 -1.761 0.428 0.033 -0.007 0.020
C -0.578 -0.655 -0.233 -0.035 0.031 -0.028
C 0.003 0.605 -0.128 0.022 -0.037 0.024
C -0.580 1.738 -0.823 -0.294 -0.116 0.059
C -0.311 3.058 -0.908 -0.025 -0.010 -0.045
C -1.348 3.286 -1.966 -0.323 0.064 0.118
F -2.353 4.188 -1.651 0.066 0.023 -0.019
C -1.743 1.797 -1.798 -3.158 -0.305 1.685
C 1.153 0.743 0.665 -0.035 -0.011 -0.007
C 1.691 -0.340 1.327 0.001 0.017 0.001
H 1.120 -4.253 0.786 -0.004 0.002 0.004
H 0.097 -3.882 2.197 -0.001 0.001 0.000
H 1.733 -4.533 2.430 0.011 -0.015 0.010
H -0.522 -2.722 0.326 -0.005 -0.005 -0.005
H -1.467 -0.779 -0.837 0.013 0.004 0.012
H 0.416 3.712 -0.451 0.032 -0.006 -0.025
H -0.977 3.557 -2.954 -0.021 -0.016 -0.014
H -1.671 1.174 -2.690 -0.281 -0.059 0.125
H -3.021 1.652 -1.208 4.010 0.423 -1.893
H 1.621 1.714 0.760 0.015 0.011 0.000
H 2.574 -0.243 1.942 0.002 -0.002 -0.005

N#Cc1ccc(/C(CC2CC2)=N/O)cc1:

27
positions, forces
N -1.327 -2.564 -5.426 0.007 0.020 0.055
C -1.134 -2.214 -4.338 -0.007 -0.016 -0.062
C -0.893 -1.783 -2.992 0.024 -0.124 -0.058
C -1.269 -0.504 -2.592 0.013 0.016 0.048
C -1.032 -0.092 -1.286 -0.012 0.012 0.001
C -0.424 -0.945 -0.363 -0.011 0.006 -0.037
C -0.178 -0.502 1.029 -0.006 0.033 0.026
C -0.480 0.912 1.445 0.004 -0.033 -0.009
C 0.579 1.876 0.963 -0.003 -0.002 -0.028
C 0.828 3.129 1.751 0.021 0.031 -0.023
C 1.842 2.016 1.762 0.006 -0.003 -0.001
N 0.321 -1.392 1.809 0.014 -0.024 0.012
O 0.552 -0.908 3.099 -0.024 0.048 -0.032
C -0.048 -2.230 -0.783 0.053 -0.114 0.019
C -0.279 -2.647 -2.079 0.699 -2.384 -0.773
H -1.742 0.163 -3.297 -0.002 -0.002 -0.011
H -1.330 0.904 -0.997 0.005 -0.009 -0.002
H -0.532 0.951 2.530 -0.001 0.000 -0.005
H -1.460 1.199 1.063 -0.004 0.006 0.001
H 0.684 1.956 -0.112 0.001 0.000 0.024
H 1.070 4.031 1.210 -0.007 -0.022 0.015
H 0.238 3.277 2.643 -0.007 0.002 0.012
H 2.767 2.170 1.227 -0.008 -0.001 0.006
H 1.920 1.417 2.656 0.001 0.005 -0.008
H 0.884 -1.689 3.547 0.015 -0.042 0.016
H 0.428 -2.892 -0.076 -0.008 0.016 -0.006
H 0.041 -3.737 -2.428 -0.763 2.582 0.817